A relaxed molecule: computed positions (Å); atoms in the order of the SMILES, hydrogens last

C=CCO/C=C/c1ccc(C(F)(F)F)cc1

Bonds of each atom but hydrogen, with their lengths:
C1: C2 1.330, H17 1.081, H18 1.081
C2: C1 1.330, C3 1.489, H19 1.083
C3: C2 1.489, O4 1.425, H20 1.095, H21 1.093
O4: C3 1.425, C5 1.348
C5: O4 1.348, C6 1.341, H22 1.081
C6: C5 1.341, C7 1.466, H23 1.081
C7: C6 1.466, C8 1.399, C16 1.399
C8: C7 1.399, C9 1.387, H24 1.081
C9: C8 1.387, C10 1.390, H25 1.079
C10: C9 1.390, C11 1.498, C15 1.390
C11: C10 1.498, F12 1.340, F13 1.343, F14 1.336
F12: C11 1.340
F13: C11 1.343
F14: C11 1.336
C15: C10 1.390, C16 1.386, H26 1.080
C16: C7 1.399, C15 1.386, H27 1.082

Angles: C1–C2–C3 123°, C2–C3–O4 108°, C3–O4–C5 116°, O4–C5–C6 128°, C5–C6–C7 123°, C6–C7–C8 123°, C6–C7–C16 119°, C8–C7–C16 118°, C7–C8–C9 121°, C8–C9–C10 120°, C9–C10–C11 120°, C9–C10–C15 120°, C11–C10–C15 120°, C10–C11–F12 112°, C10–C11–F13 112°, C10–C11–F14 112°, F12–C11–F13 107°, F12–C11–F14 107°, F13–C11–F14 107°, C10–C15–C16 120°, C7–C16–C15 121°

C5=C6 E: O4 and C7 on opposite sides

atom x y z
C1 4.403 -3.500 1.424
C2 3.336 -3.523 0.630
C3 2.264 -2.491 0.678
O4 2.111 -1.959 -0.635
C5 1.166 -1.010 -0.789
C6 0.348 -0.512 0.149
C7 -0.648 0.529 -0.121
C8 -0.561 1.401 -1.212
C9 -1.535 2.362 -1.437
C10 -2.610 2.479 -0.563
C11 -3.634 3.554 -0.761
F12 -4.863 3.141 -0.424
F13 -3.374 4.634 -0.006
F14 -3.689 3.974 -2.028
C15 -2.705 1.636 0.538
C16 -1.732 0.673 0.752
H17 4.554 -2.701 2.137
H18 5.151 -4.279 1.384
H19 3.200 -4.322 -0.089
H20 1.312 -2.931 0.992
H21 2.523 -1.690 1.375
H22 1.130 -0.681 -1.818
H23 0.375 -0.895 1.160
H24 0.285 1.347 -1.882
H25 -1.454 3.026 -2.284
H26 -3.538 1.728 1.220
H27 -1.815 0.013 1.605